# Tautomeric equilibria, calculated (gas phase, 298.15 K, ±0.8 kcal/mol)

tautomer A: tautomer B, ΔH (A to B) (kcal/mol), ΔG (A to B) (kcal/mol)
C=Cc1nc2ccc(Cc3ccccc3)cc2[nH]1: C=Cc1nc2cc(Cc3ccccc3)ccc2[nH]1, 0.1, 0.2
C=Cc1nc2ccc(Cc3ccccc3)cc2[nH]1: CC=C1N=c2ccc(Cc3ccccc3)cc2=N1, 20.6, 20.6